Bonds broken and formed, computed (isolated molecules, 298.15 K, bond dissociation enthalpies in kcal/mol, ±0.5 kcal/mol)

OCc1cocc1Br + C → Cc1cocc1Br + CO
Broken: C-C in OCc1cocc1Br 108.3, C-H in C 104.7
Formed: C-C in Cc1cocc1Br 113.0, C-H in CO 96.0
ΔH = 213.0 - 209.0 = 4.0 kcal/mol